## Calculated electron affinities of radicals (isolated molecules, 298.15 K, ±0.4 kcal/mol)

{"radical": "[NH]C1CCN(F)C1", "anion": "[NH-]C1CCN(F)C1", "electron_affinity_kcal_per_mol": 26.7}
{"radical": "O=C(O)[CH]NCO", "anion": "O=C(O)[CH-]NCO", "electron_affinity_kcal_per_mol": 38.5}
{"radical": "CC(=O)O[CH]C=O", "anion": "CC(=O)O[CH-]C=O", "electron_affinity_kcal_per_mol": 48.6}
{"radical": "[CH2]C(=O)OCC=O", "anion": "[CH2-]C(=O)OCC=O", "electron_affinity_kcal_per_mol": 50.6}
{"radical": "CC1=NC(C)=N[N]1", "anion": "Cc1n[n-]c(C)n1", "electron_affinity_kcal_per_mol": 69.1}
{"radical": "CC(O)COS([O])(=O)=O", "anion": "CC(O)COS(=O)(=O)[O-]", "electron_affinity_kcal_per_mol": 118.1}